## Calculated geometry (gas phase, Å, at the energy minimum)

19
C6H11OP
H -0.31 1.36 -0.82
H 1.70 -0.04 -2.83
C 0.88 -0.46 -0.83
H -0.70 -1.92 -2.55
C 0.64 1.00 -0.41
H 1.82 -0.80 -0.39
C -1.22 -0.11 3.14
O -0.97 -0.96 2.02
H -2.24 -0.14 3.51
H 0.25 2.53 1.48
H -0.44 -0.09 3.88
C 0.09 -1.35 -3.03
H 0.09 -1.09 -0.42
H 0.17 -1.42 -4.11
C 0.93 -0.60 -2.32
H -1.83 0.81 1.25
P 0.67 1.18 1.43
C -0.97 0.47 1.81
H 1.43 1.64 -0.81

Structure: C=CCC[P@H][C@@H]1CO1

17
C5H10FP
H 2.01 0.10 -0.25
H -0.87 0.12 0.79
C 0.21 0.07 0.94
H -1.79 1.58 -0.93
C -0.34 -2.14 1.97
H -0.04 -3.05 2.48
H -1.38 -2.03 1.73
C 0.55 -1.20 1.66
C -1.12 1.53 -1.79
H 1.21 1.50 -2.47
H 0.63 -0.65 -1.06
H 1.59 -1.35 1.91
F -1.33 0.31 -2.42
C 0.93 0.17 -0.41
H -1.39 2.32 -2.49
P 0.62 1.79 -1.23
H 0.49 0.93 1.56

Structure: C=CCC[P@H]CF

18
C5H11OP
H 1.30 -1.53 0.34
H -0.22 3.02 2.53
H -0.80 1.69 3.56
H 1.29 -0.93 -3.33
P 0.73 0.31 1.74
C -0.24 -1.39 -1.95
H 1.67 1.08 0.99
H -0.40 -1.56 0.78
C 0.46 -1.58 -3.07
C 0.40 -0.91 0.42
H -1.91 2.50 2.44
H 0.86 0.31 -1.30
H -1.06 -2.06 -1.73
O -0.62 1.23 1.54
C -0.89 2.16 2.58
H -0.83 0.33 -0.83
H 0.22 -2.37 -3.76
C 0.04 -0.32 -0.95

Structure: C=CCC[P@H]OC